Calculated electron affinities of radicals (isolated molecules, 298.15 K, ±2 kJ/mol):

radical,anion,electron affinity (kJ/mol)
[C]#CCC1CC(=O)OC1=O,[C-]#CCC1CC(=O)OC1=O,342.2
C#CC[C]1CC(=O)OC1=O,C#CC[C-]1CC(=O)OC1=O,248.4
C#CCC1[CH]C(=O)OC1=O,C#CCC1[CH-]C(=O)OC1=O,263.3
C[N]C(=O)C(N)c1ccc(N)cc1,C[N-]C(=O)C(N)c1ccc(N)cc1,271.3
CNC(=O)[C](N)c1ccc(N)cc1,CNC(=O)[C-](N)c1ccc(N)cc1,112.9
CNC(=O)C([NH])c1ccc(N)cc1,CNC(=O)C([NH-])c1ccc(N)cc1,163.0
CNC(=O)C(N)c1ccc([NH])cc1,CNC(=O)C(N)c1ccc([NH-])cc1,188.4